# Heats of reaction (computed, isolated molecules, 298.15 K, ±0.6 kcal/mol)

reaction,ΔH (kcal/mol),Gibbs energy of reaction (kcal/mol)
OB(O)CC=C[SiH3] + Cl -> OB(O)CC(Cl)C[SiH3],-13.8,-2.8
OB(O)CC=C[SiH3] + C -> C=C[SiH3] + CCB(O)O,8.0,6.1
OC=CCC(F)(F)F + Cl -> OCC(Cl)CC(F)(F)F,-10.7,0.6
OC=CCC(F)(F)F + ClCl -> OC=CC(Cl)C(F)(F)F + Cl,-25.0,-24.2
OC=CCCc1ccccc1 + ClCl -> OC=CCC(Cl)c1ccccc1 + Cl,-30.1,-29.3
OC=CCCc1ccccc1 + C=CC=C -> OC1CC=CCC1CCc1ccccc1,-36.6,-22.1